Conformers (calculated, gas phase, atoms numbered as in the SMILES, hydrogens last, ±0.1 kcal/mol)

**CC[C@H]1CCC[C@]1(/C=N\[C@@H]1CCC[C@@H](S(C)(=O)=O)CS1)C(F)(F)F**

{"conformer": "1", "shape": "C1-C2-C3-C4 76°; C6-C7-C8-N9 -31°; C8-N9-C10-C11 -129°; C13-C14-S15-C16 67°; C6-C7-C21-F22 -49°", "relative_energy_kcal_per_mol": 0.00}
{"conformer": "2", "shape": "C1-C2-C3-C4 68°; C6-C7-C8-N9 -41°; C8-N9-C10-C11 -126°; C13-C14-S15-C16 59°; C6-C7-C21-F22 -52°", "relative_energy_kcal_per_mol": 1.00}
{"conformer": "3", "shape": "C1-C2-C3-C4 -61°; C6-C7-C8-N9 -29°; C8-N9-C10-C11 -131°; C13-C14-S15-C16 -163°; C6-C7-C21-F22 -175°", "relative_energy_kcal_per_mol": 2.64}
{"conformer": "4", "shape": "C1-C2-C3-C4 -60°; C6-C7-C8-N9 -28°; C8-N9-C10-C11 -135°; C13-C14-S15-C16 -166°; C6-C7-C21-F22 -175°", "relative_energy_kcal_per_mol": 3.32}
{"conformer": "5", "shape": "C1-C2-C3-C4 -60°; C6-C7-C8-N9 -30°; C8-N9-C10-C11 -131°; C13-C14-S15-C16 -164°; C6-C7-C21-F22 -54°", "relative_energy_kcal_per_mol": 4.24}

**CC[C@H]1CCC[C@]1(/N=N/C1CCCC1)Oc1cccnc1**

{"conformer": "1", "shape": "C1-C2-C3-C4 178°; C6-C7-N8-N9 33°; N8-N9-C10-C11 123°; C6-C7-O15-C16 67°; C7-O15-C16-C17 -4°", "relative_energy_kcal_per_mol": 0.00}
{"conformer": "2", "shape": "C1-C2-C3-C4 68°; C6-C7-N8-N9 22°; N8-N9-C10-C11 125°; C6-C7-O15-C16 59°; C7-O15-C16-C17 79°", "relative_energy_kcal_per_mol": 0.67}
{"conformer": "3", "shape": "C1-C2-C3-C4 155°; C6-C7-N8-N9 26°; N8-N9-C10-C11 -129°; C6-C7-O15-C16 66°; C7-O15-C16-C17 -179°", "relative_energy_kcal_per_mol": 1.52}
{"conformer": "4", "shape": "C1-C2-C3-C4 72°; C6-C7-N8-N9 -103°; N8-N9-C10-C11 -129°; C6-C7-O15-C16 -174°; C7-O15-C16-C17 170°", "relative_energy_kcal_per_mol": 1.75}
{"conformer": "5", "shape": "C1-C2-C3-C4 68°; C6-C7-N8-N9 -143°; N8-N9-C10-C11 -126°; C6-C7-O15-C16 62°; C7-O15-C16-C17 -175°", "relative_energy_kcal_per_mol": 2.38}

**CC[C@H]1CCC[C@@]1(/N=N/C1CCCC1)Oc1cccnc1**

{"conformer": "1", "shape": "C1-C2-C3-C4 64°; C6-C7-N8-N9 144°; N8-N9-C10-C11 128°; C6-C7-O15-C16 -61°; C7-O15-C16-C17 -14°", "relative_energy_kcal_per_mol": 0.00}
{"conformer": "2", "shape": "C1-C2-C3-C4 177°; C6-C7-N8-N9 -54°; N8-N9-C10-C11 -123°; C6-C7-O15-C16 -52°; C7-O15-C16-C17 -38°", "relative_energy_kcal_per_mol": 0.22}
{"conformer": "3", "shape": "C1-C2-C3-C4 63°; C6-C7-N8-N9 -55°; N8-N9-C10-C11 128°; C6-C7-O15-C16 -53°; C7-O15-C16-C17 -35°", "relative_energy_kcal_per_mol": 0.31}
{"conformer": "4", "shape": "C1-C2-C3-C4 72°; C6-C7-N8-N9 -20°; N8-N9-C10-C11 -119°; C6-C7-O15-C16 -67°; C7-O15-C16-C17 -179°", "relative_energy_kcal_per_mol": 1.70}
{"conformer": "5", "shape": "C1-C2-C3-C4 66°; C6-C7-N8-N9 138°; N8-N9-C10-C11 -38°; C6-C7-O15-C16 -57°; C7-O15-C16-C17 -19°", "relative_energy_kcal_per_mol": 2.59}

**CC[C@H]1CCC[C@]1(O)C(C)(C)C**

{"conformer": "1", "shape": "C1-C2-C3-C4 65°; C6-C7-O8-H25 175°; C6-C7-C9-C10 -54°", "relative_energy_kcal_per_mol": 0.00}
{"conformer": "2", "shape": "C1-C2-C3-C4 73°; C6-C7-O8-H25 164°; C6-C7-C9-C10 60°", "relative_energy_kcal_per_mol": 0.42}
{"conformer": "3", "shape": "C1-C2-C3-C4 66°; C6-C7-O8-H25 57°; C6-C7-C9-C10 -53°", "relative_energy_kcal_per_mol": 0.43}
{"conformer": "4", "shape": "C1-C2-C3-C4 -68°; C6-C7-O8-H25 164°; C6-C7-C9-C10 -74°", "relative_energy_kcal_per_mol": 2.44}